**Bonds broken and formed, calculated (gas phase, 298.15 K, bond dissociation enthalpies in kcal/mol, from a machine-learned potential, ±0.4 kcal/mol)**

C=COCCl + OO (hydrogen peroxide) -> OC=COCCl + O (water); broken C-H in C=COCCl 113.1, O-O in OO (hydrogen peroxide) 50.1; formed C-O in OC=COCCl 109.3, H-O in O (water) 118.6; ΔH 163.2 - 227.9 = -64.7 kcal/mol

CC(N)(F)C#N + C (methane) -> CC(C)(N)C#N + F (hydrogen fluoride); broken C-F in CC(N)(F)C#N 101.0, C-H in C (methane) 104.7; formed C-C in CC(C)(N)C#N 74.8, F-H in F (hydrogen fluoride) 136.3; ΔH 205.7 - 211.1 = -5.4 kcal/mol